# Bonds broken and formed, calculated (isolated molecules, 298.15 K, bond dissociation enthalpies in kJ/mol, from a machine-learned potential, ±2 kJ/mol)

CC(=O)OCN(C)C(=O)CCC#N + O -> CC(=O)OCO + CNC(=O)CCC#N: ΔH 10.1 kJ/mol
  broken: C-N in CC(=O)OCN(C)C(=O)CCC#N 385.6, O-H in O 496.4
  formed: C-O in CC(=O)OCO 421.3, N-H in CNC(=O)CCC#N 450.6